**Calculated enthalpies of homolysis (gas phase, 298.15 K, ±2 kJ/mol)**

OCc1ccnnc1:

bond	radicals formed	enthalpy of homolysis (kJ/mol)
C-H	OCc1[c]cnnc1 + hydrogen atom, [H]	467
C-H	OCc1c[c]nnc1 + hydrogen atom, [H]	455
C-H	OCc1[c]nncc1 + hydrogen atom, [H]	450
O-H	[O]Cc1ccnnc1 + hydrogen atom, [H]	441
C-C	[CH2]O + [c]1ccnnc1	410
C-H	O[CH]c1ccnnc1 + hydrogen atom, [H]	342
C-O	hydroxyl radical, [OH] + [CH2]c1ccnnc1	341

C#Cc1cc(C(=O)OC)cc(S(C)(=O)=O)c1:

bond	radicals formed	enthalpy of homolysis (kJ/mol)
C-C	[C]#C + COC(=O)c1c[c]cc(S(C)(=O)=O)c1	584
C-H	[C]#Cc1cc(C(=O)OC)cc(S(C)(=O)=O)c1 + hydrogen atom, [H]	555
C-H	C#Cc1[c]c(S(C)(=O)=O)cc(C(=O)OC)c1 + hydrogen atom, [H]	484
C-H	C#Cc1cc(C(=O)OC)[c]c(S(C)(=O)=O)c1 + hydrogen atom, [H]	484
C-H	C#Cc1[c]c(C(=O)OC)cc(S(C)(=O)=O)c1 + hydrogen atom, [H]	484
C-C	C#Cc1c[c]cc(S(C)(=O)=O)c1 + CO[C]=O	450
C-H	C#Cc1cc(C(=O)OC)cc(S([CH2])(=O)=O)c1 + hydrogen atom, [H]	437
C-O	C#Cc1cc([C]=O)cc(S(C)(=O)=O)c1 + methoxy radical, C[O]	426
C-H	C#Cc1cc(C(=O)O[CH2])cc(S(C)(=O)=O)c1 + hydrogen atom, [H]	417
C-O	C#Cc1cc(C([O])=O)cc(S(C)(=O)=O)c1 + methyl radical, [CH3]	373
C-S	C#Cc1c[c]cc(C(=O)OC)c1 + C[S](=O)=O	344
C-S	C#Cc1cc(C(=O)OC)cc([S](=O)=O)c1 + methyl radical, [CH3]	302

CC1NCCC1C(N)=O:

bond	radicals formed	enthalpy of homolysis (kJ/mol)
N-H	CC1NCCC1C([NH])=O + hydrogen atom, [H]	472
C-H	[CH2]C1NCCC1C(N)=O + hydrogen atom, [H]	426
C-N	CC1NCCC1[C]=O + amino radical, [NH2]	417
C-H	CC1NC[CH]C1C(N)=O + hydrogen atom, [H]	407
N-H	CC1[N]CCC1C(N)=O + hydrogen atom, [H]	390
C-H	CC1NCC[C]1C(N)=O + hydrogen atom, [H]	386
C-H	CC1N[CH]CC1C(N)=O + hydrogen atom, [H]	382
C-H	C[C]1NCCC1C(N)=O + hydrogen atom, [H]	379
C-C	CC1[CH]CCN1 + N[C]=O	362
C-C	methyl radical, [CH3] + NC(=O)C1[CH]NCC1	347